# Conformers of S/N=C/C=C/C1CCC1 (computed, isolated molecules, atoms numbered as in the SMILES, hydrogens last, from a machine-learned potential, ±0.004 eV)

| conformer | shape | relative energy (eV) |
| --- | --- | --- |
| 1 | H10-S1-N2-C3 179°; N2-C3-C4-C5 -180°; C4-C5-C6-C7 129° | 0.000 |
| 2 | H10-S1-N2-C3 180°; N2-C3-C4-C5 180°; C4-C5-C6-C7 -52° | 0.078 |
| 3 | H10-S1-N2-C3 -175°; N2-C3-C4-C5 12°; C4-C5-C6-C7 130° | 0.128 |